Calculated conformers (gas phase, atoms numbered as in the SMILES, hydrogens last, ±0.004 eV)

**CC(C)(C)[C@]1(Sc2nnns2)[C@H](N)CS[C@@H]2CCCS[C@H]21**

conformer	shape	relative energy (eV)
1	C1-C2-C5-S6 94°; C2-C5-S6-C7 -71°; C5-S6-C7-N8 -35°; C5-C12-N13-H32 -92°; C2 on C5 equatorial; S6 on C5 axial; N13 on C12 axial; C17 on C16 equatorial; S20 on C21 equatorial; S15 on C16 equatorial; C5 on C21 equatorial	0.000
2	C1-C2-C5-S6 -149°; C2-C5-S6-C7 -67°; C5-S6-C7-N8 117°; C5-C12-N13-H32 -90°; C2 on C5 equatorial; S6 on C5 axial; N13 on C12 axial; C17 on C16 equatorial; S20 on C21 equatorial; S15 on C16 equatorial; C5 on C21 equatorial	0.120
3	C1-C2-C5-S6 -148°; C2-C5-S6-C7 -72°; C5-S6-C7-N8 91°; C5-C12-N13-H32 -91°; C2 on C5 equatorial; S6 on C5 axial; N13 on C12 axial; C17 on C16 equatorial; S20 on C21 equatorial; S15 on C16 equatorial; C5 on C21 equatorial	0.132
4	C1-C2-C5-S6 -144°; C2-C5-S6-C7 -72°; C5-S6-C7-N8 -20°; C5-C12-N13-H32 -72°	0.260

**CC(C)(C)[C@]1(Sc2nnns2)[C@H]2SCCC[C@H]2SC[C@H]1N**

conformer	shape	relative energy (eV)
1	C1-C2-C5-S6 -34°; C2-C5-S6-C7 -92°; C5-S6-C7-N8 27°; C19-C20-N21-H42 56°; C2 on C5 axial; S6 on C5 equatorial; S13 on C12 axial; C16 on C17 equatorial; N21 on C20 axial; C5 on C12 equatorial; S18 on C17 axial	0.000
2	C1-C2-C5-S6 155°; C2-C5-S6-C7 73°; C5-S6-C7-N8 -120°; C19-C20-N21-H42 -47°; C2 on C5 axial; S6 on C5 equatorial; S13 on C12 axial; C16 on C17 equatorial; N21 on C20 axial; C5 on C12 equatorial; S18 on C17 axial	0.020
3	C1-C2-C5-S6 -72°; C2-C5-S6-C7 170°; C5-S6-C7-N8 -46°; C19-C20-N21-H42 48°; hydrogen bond N21-H···N8 2.16 Å	0.032
4	C1-C2-C5-S6 84°; C2-C5-S6-C7 -69°; C5-S6-C7-N8 114°; C19-C20-N21-H42 63°	0.041
5	C1-C2-C5-S6 -47°; C2-C5-S6-C7 -91°; C5-S6-C7-N8 23°; C19-C20-N21-H42 69°	0.101

**CC(C)(C)[C@]1(Sc2nnns2)[C@H]2SCCC[C@@H]2SC[C@H]1N**

conformer	shape	relative energy (eV)
1	C1-C2-C5-S6 176°; C2-C5-S6-C7 -177°; C5-S6-C7-N8 -24°; C19-C20-N21-H42 180°	0.000
2	C1-C2-C5-S6 174°; C2-C5-S6-C7 171°; C5-S6-C7-N8 20°; C19-C20-N21-H42 -49°	0.084
3	C1-C2-C5-S6 -56°; C2-C5-S6-C7 85°; C5-S6-C7-N8 -1°; C19-C20-N21-H42 -120°; hydrogen bond N21-H···N8 2.29 Å	0.091
4	C1-C2-C5-S6 -49°; C2-C5-S6-C7 -168°; C5-S6-C7-N8 -21°; C19-C20-N21-H42 -62°; hydrogen bond N21-H···N8 2.25 Å	0.178

**CC(C)(C)[C@]1(Sc2nnns2)[C@@H](N)CS[C@H]2CCCS[C@@H]21**

conformer	shape	relative energy (eV)
1	C1-C2-C5-S6 -157°; C2-C5-S6-C7 172°; C5-S6-C7-N8 -51°; C5-C12-N13-H32 90°; C2 on C5 axial; S6 on C5 equatorial; N13 on C12 axial; C17 on C16 equatorial; S20 on C21 equatorial; S15 on C16 equatorial; C5 on C21 equatorial	0.000
2	C1-C2-C5-S6 -29°; C2-C5-S6-C7 -79°; C5-S6-C7-N8 -30°; C5-C12-N13-H32 116°; C2 on C5 axial; S6 on C5 equatorial; N13 on C12 axial; C17 on C16 equatorial; S20 on C21 equatorial; S15 on C16 equatorial; C5 on C21 equatorial	0.012
3	C1-C2-C5-S6 -180°; C2-C5-S6-C7 170°; C5-S6-C7-N8 33°; C5-C12-N13-H32 67°	0.036
4	C1-C2-C5-S6 -148°; C2-C5-S6-C7 -76°; C5-S6-C7-N8 113°; C5-C12-N13-H32 70°; C2 on C5 axial; S6 on C5 equatorial; N13 on C12 axial; C17 on C16 equatorial; S20 on C21 equatorial; S15 on C16 equatorial; C5 on C21 equatorial	0.075
5	C1-C2-C5-S6 68°; C2-C5-S6-C7 175°; C5-S6-C7-N8 26°; C5-C12-N13-H32 -164°	0.085